# Calculated electron affinities of radicals (isolated molecules, 298.15 K, machine-learned potential, ±0.6 kcal/mol)

radical: anion; electron affinity (kcal/mol)
- O=C([C]1CC2CCCC2N1)c1ccccc1F: O=C(c1ccccc1F)[C-]1CC2CCCC2N1; 27.8
- O=C(c1ccccc1F)C1CC2CCCC2[N]1: O=C(c1ccccc1F)C1CC2CCCC2[N-]1; 38.8
- O=C([C]1COCN1)c1ccnnn1: O=C(c1ccnnn1)[C-]1COCN1; 42.7
- O=C(c1ccnnn1)C1COC[N]1: O=C(c1ccnnn1)C1COC[N-]1; 54.1
- O=C([C]1CCCC2CCCCC12)c1cnno1: O=C(c1cnno1)[C-]1CCCC2CCCCC12; 57.0
- O=C([C](c1ccccc1)c1cnccn1)c1cnnnc1: O=C(c1cnnnc1)[C-](c1ccccc1)c1cnccn1; 72.9
- [O]B(OC(F)(F)F)C1CCN(C(=O)c2cnccc2F)CC1: O=C(c1cnccc1F)N1CCC(B([O-])OC(F)(F)F)CC1; 97.0